A distorted molecule: calculated positions (Å), displacements from the relaxed shape (Å), forces (meV/Å, ±9) and work on the way back, half of force times distance (meV); atoms in the order of the SMILES, hydrogens last

**C/C(=C\CO)CCl**

{"atoms": ["C", "C", "C", "C", "O", "C", "Cl", "H", "H", "H", "H", "H", "H", "H", "H", "H"],
 "positions": [[0.317, 1.446, 0.005], [0.226, 0.002, -0.391], [-0.451, -0.796, -0.051], [-1.516, -0.643, 1.006], [-1.437, -1.419, 1.856], [1.375, -0.396, -1.411], [3.054, -0.289, -0.768], [1.444, 1.74, 0.336], [-0.236, 1.777, 0.865], [0.057, 2.144, -0.627], [-0.639, -1.876, -0.661], [-2.47, -0.823, 0.502], [-1.766, 0.252, 1.471], [-0.518, -1.45, 2.442], [1.156, -1.298, -2.007], [1.168, 0.565, -2.518]],
 "displacements": [[-0.041, -0.144, -0.036], [-0.094, -0.18, 0.08], [0.068, -0.014, 0.02], [0.063, 0.035, 0.028], [-0.083, 0.191, -0.174], [0.066, -0.26, 0.137], [0.057, -0.23, 0.16], [0.074, -0.102, -0.019], [0.077, 0.026, -0.013], [-0.027, -0.143, 0.126], [-0.214, -0.11, -0.142], [0.076, 0.127, -0.057], [-0.104, -0.084, 0.1], [-0.046, 0.004, 0.068], [-0.014, -0.16, -0.07], [-0.097, -0.02, -0.157]],
 "forces": [[4321.0, -1808.0, 4873.0], [18481.0, 17750.0, -9222.0], [-17636.0, -19570.0, 6052.0], [-2464.0, 9353.0, -12400.0], [4992.0, -14600.0, 16444.0], [-1811.0, 3555.0, -3336.0], [-1174.0, -177.0, -463.0], [-2376.0, -882.0, -969.0], [-483.0, -707.0, 718.0], [-1204.0, 2980.0, -4318.0], [1084.0, 2602.0, 2074.0], [-362.0, -134.0, -713.0], [577.0, 3628.0, -396.0], [-3489.0, 413.0, -2459.0], [499.0, 50.0, 952.0], [1045.0, -2452.0, 3162.0]],
 "work": [[46.0], [2835.0], [402.0], [88.0], [3032.0], [750.0], [50.0], [34.0], [32.0], [469.0], [406.0], [2.0], [202.0], [3.0], [41.0], [274.0]]}

Sum of the work: 8667 meV. Energy above the relaxed shape: 7864 meV